## Bond dissociation enthalpies, computed (isolated molecules, 298.15 K, ±2 kJ/mol)

### FC(F)(F)C1CCCCC1C(F)(F)F

bond: radicals formed, bond dissociation enthalpy (kJ/mol)
- C-F: [F] + F[C](F)C1CCCCC1C(F)(F)F, 524
- C-C: F[C](F)F + FC(F)(F)C1[CH]CCCC1, 401
- C-H: FC(F)(F)[C]1CCCCC1C(F)(F)F + [H], 409
- C-H: FC(F)(F)C1[CH]CCCC1C(F)(F)F + [H], 414
- C-H: FC(F)(F)C1C[CH]CCC1C(F)(F)F + [H], 415

### FC1CCCCC1Br

- C-F: [F] + BrC1[CH]CCCC1, 464
- C-Br: FC1[CH]CCCC1 + [Br], 299
- C-H: F[C]1CCCCC1Br + [H], 397
- C-H: FC1[CH]CCCC1Br + [H], 419
- C-H: FC1C[CH]CCC1Br + [H], 416
- C-H: FC1CC[CH]CC1Br + [H], 417
- C-H: FC1CCC[CH]C1Br + [H], 403
- C-H: FC1CCCC[C]1Br + [H], 409

### FC1CCCCC1C(F)(F)F

- C-F: [F] + FC(F)(F)C1[CH]CCCC1, 474
- C-C: FC1[CH]CCCC1 + F[C](F)F, 414
- C-F: F[C](F)C1CCCCC1F + [F], 530
- C-H: F[C]1CCCCC1C(F)(F)F + [H], 416
- C-H: FC1[CH]CCCC1C(F)(F)F + [H], 420
- C-H: FC1C[CH]CCC1C(F)(F)F + [H], 417
- C-H: FC1CC[CH]CC1C(F)(F)F + [H], 416
- C-H: FC1CCC[CH]C1C(F)(F)F + [H], 418
- C-H: FC1CCCC[C]1C(F)(F)F + [H], 418

### FC1CCCCC1Cc1ccccc1

- C-F: [F] + [CH]1CCCCC1Cc1ccccc1, 484
- C-C: FC1[CH]CCCC1 + [CH2]c1ccccc1, 328
- C-C: [CH2]C1CCCCC1F + [c]1ccccc1, 433
- C-H: F[C]1CCCCC1Cc1ccccc1 + [H], 413
- C-H: FC1[CH]CCCC1Cc1ccccc1 + [H], 420
- C-H: FC1C[CH]CCC1Cc1ccccc1 + [H], 415
- C-H: FC1CC[CH]CC1Cc1ccccc1 + [H], 414
- C-H: FC1CCC[CH]C1Cc1ccccc1 + [H], 417
- C-H: FC1CCCC[C]1Cc1ccccc1 + [H], 411
- C-H: FC1CCCCC1[CH]c1ccccc1 + [H], 386
- C-H: FC1CCCCC1Cc1[c]cccc1 + [H], 471
- C-H: FC1CCCCC1Cc1c[c]ccc1 + [H], 471
- C-H: FC1CCCCC1Cc1cc[c]cc1 + [H], 472

### FC1CCCCC1Cl

- C-F: [F] + ClC1[CH]CCCC1, 471
- C-Cl: FC1[CH]CCCC1 + [Cl], 356
- C-H: F[C]1CCCCC1Cl + [H], 403
- C-H: FC1[CH]CCCC1Cl + [H], 418
- C-H: FC1C[CH]CCC1Cl + [H], 416
- C-H: FC1CC[CH]CC1Cl + [H], 416
- C-H: FC1CCC[CH]C1Cl + [H], 410
- C-H: FC1CCCC[C]1Cl + [H], 403

### FC1CCCCC1F

- C-F: [F] + FC1[CH]CCCC1, 478
- C-H: F[C]1CCCCC1F + [H], 411
- C-H: FC1[CH]CCCC1F + [H], 420
- C-H: FC1C[CH]CCC1F + [H], 416

### FC1CCCCC1S

- C-F: [F] + SC1[CH]CCCC1, 480
- C-S: FC1[CH]CCCC1 + [SH], 316
- C-H: F[C]1CCCCC1S + [H], 408
- C-H: FC1[CH]CCCC1S + [H], 420
- C-H: FC1C[CH]CCC1S + [H], 415
- C-H: FC1CC[CH]CC1S + [H], 416
- C-H: FC1CCC[CH]C1S + [H], 415
- C-H: FC1CCCC[C]1S + [H], 392
- S-H: FC1CCCCC1[S] + [H], 368

### FC1CCCCC1c1ccccc1

- C-F: [F] + [CH]1CCCCC1c1ccccc1, 480
- C-C: FC1[CH]CCCC1 + [c]1ccccc1, 428
- C-H: F[C]1CCCCC1c1ccccc1 + [H], 411
- C-H: FC1[CH]CCCC1c1ccccc1 + [H], 420
- C-H: FC1C[CH]CCC1c1ccccc1 + [H], 415
- C-H: FC1CC[CH]CC1c1ccccc1 + [H], 415
- C-H: FC1CCC[CH]C1c1ccccc1 + [H], 413
- C-H: FC1CCCC[C]1c1ccccc1 + [H], 375
- C-H: FC1CCCCC1c1[c]cccc1 + [H], 467
- C-H: FC1CCCCC1c1c[c]ccc1 + [H], 470
- C-H: FC1CCCCC1c1cc[c]cc1 + [H], 472